Tautomers (calculated, isolated molecules, 298.15 K, ±1.4 kJ/mol)

| tautomer A | tautomer B | ΔH (A to B) (kJ/mol) | ΔG (A to B) (kJ/mol) |
| --- | --- | --- | --- |
| CN=C(O)NCCl | CNC(=O)NCCl | -67 | -67 |
| CNC(O)=NCCl | CNC(=O)NCCl | -57 | -59 |